Computed geometry and vibrations of CC(=O)CC(=O)C1CC1, C7H10O2 (isolated molecules, Å, at the energy minimum):

19
CC(=O)CC(=O)C1CC1
C -2.8158 -0.0068 0.2183
C -1.7016 0.9343 -0.1457
O -1.6386 1.5006 -1.2129
C -0.6105 1.1079 0.9016
C 0.3914 -0.0242 0.7356
O 0.4179 -0.9566 1.5122
C 1.2891 0.0609 -0.4380
C 2.6927 -0.4831 -0.2549
C 1.7144 -1.2518 -1.0631
H -3.4115 0.4387 1.0161
H -3.4436 -0.1977 -0.6457
H -2.4036 -0.9370 0.6103
H -0.1237 2.0656 0.7290
H -1.0211 1.0475 1.9065
H 1.1509 0.9086 -1.0913
H 2.9175 -0.8553 0.7329
H 3.4847 0.0442 -0.7623
H 1.2900 -2.1359 -0.6126
H 1.8213 -1.2601 -2.1361

Frequencies (harmonic, cm-1): 34, 46, 55, 137, 150, 237, 261, 332, 405, 495, 542, 608, 720, 760, 811, 826, 841, 904, 919, 926, 1000, 1052, 1060, 1097, 1113, 1122, 1132, 1192, 1217, 1225, 1253, 1282, 1399, 1427, 1462, 1468, 1478, 1485, 1500, 1746, 1779, 3042, 3077, 3112, 3151, 3153, 3156, 3168, 3203, 3247, 3260
Zero-point energy: 98.7 kcal/mol
Entropy at 298.15 K (vibrations below 60 cm^-1 counted as 60): 410.1 J/(mol K)
Rotational constants (GHz): 2.923, 1.049, 0.930